Enthalpies of isomers (calculated, gas phase, 298.15 K)

C10H10ClNO (±0.2 kcal/mol)

isomer: ΔH relative to the lowest isomer listed (kcal/mol)
- C/C(=C\c1ccc(Cl)cc1)C(N)=O: 0.0
- C/C(=C/c1ccc(Cl)cc1)C(N)=O: 0.5

C7H8N2O2 (±0.2 kcal/mol)

- CC(=O)CC(=O)/N=C/CC#N: 0.0
- CC(=O)CC(=O)/N=C\CC#N: 0.2

C15H23BrN3O3P (±0.3 kcal/mol)

- C[C@@H]1C[C@@H]2C[C@@H](/C=N/OC#N)[C@@H](P(C)C)[C@@H]2CC[C@]1(Br)[N+](=O)[O-]: 1.6
- C[C@@H]1C[C@@H]2C[C@H](/C=N\OC#N)[C@@H](P(C)C)[C@H]2CC[C@]1(Br)[N+](=O)[O-]: 1.9
- C[C@@H]1C[C@H]2C[C@@H](/C=N/OC#N)[C@@H](P(C)C)[C@@H]2CC[C@@]1(Br)[N+](=O)[O-]: 0.0
- C[C@@H]1C[C@H]2C[C@@H](/C=N/OC#N)[C@@H](P(C)C)[C@H]2CC[C@@]1(Br)[N+](=O)[O-]: 2.9

C16H16N2 (±0.8 kcal/mol)

- Nc1ccc(/C=C/C=N/Cc2ccccc2)cc1: 18.7
- Cc1ccc(C[C@@H](N)c2ccc(C#N)cc2)cc1: 0.6
- N#C[C@@H](CCc1ccccc1)c1ccc(N)cc1: 0.0
- Nc1ccc(/C(=C\c2ccncc2)C2CC2)cc1: 30.5

C5H9FO3 (±0.4 kcal/mol)

- CC(=O)OC[C@@H](O)CF: 2.0
- O[C@@H]([C@@H](O)CF)[C@H]1CO1: 39.5
- O=CC[C@@H](O)[C@@H](O)CF: 15.9
- CC(=O)C[C@@H](O)[C@@H](O)F: 0.0
- O=C[C@@H](O)[C@H](O)CCF: 16.1

C5H10OSSi (±0.18 kcal/mol)

- C[S@@](=O)C1=C[C@H]([SiH3])C1: 0.1
- C[S@@](=O)C1=C[C@@H]([SiH3])C1: 0.0

C6H9NO2 (±0.4 kcal/mol)

- C=CCO/C=C/C(N)=O: 2.2
- C=C[C@@H](N)O/C=C/C=O: 16.1
- C=C/C=C/OCC(N)=O: 0.0
- N#CC/C=C\OCCO: 11.5
- COCO/C=C\CC#N: 17.6
- N#CCO/C=C/CCO: 17.0

C10H9F3N4O6S (±1 kcal/mol)

- COC(=O)O[C@@H](Cc1ncnc(C#N)c1S(N)(=O)=O)OC(F)(F)F: 0.0
- Cc1nc(OC(=O)c2n[nH]nc2CS(C)(=O)=O)oc1OC(F)(F)F: 26.4